Conformers (computed, gas phase, atoms numbered as in the SMILES, hydrogens last, from a machine-learned potential, ±0.004 eV)

Cc1ccc([C@@H](O)[C@H](O)CCN)cc1

conformer: shape | energy above the lowest (eV)
1: C4-C5-C6-O7 -43°; C5-C6-O7-H21 160°; C5-C6-C8-O9 -170°; C6-C8-O9-H23 -89°; C6-C8-C10-C11 63°; hydrogen bond O7-H···O9 2.08 Å; hydrogen bond O9-H···N12 1.92 Å | 0.000
2: C4-C5-C6-O7 137°; C5-C6-O7-H21 161°; C5-C6-C8-O9 -171°; C6-C8-O9-H23 -89°; C6-C8-C10-C11 62°; hydrogen bond O7-H···O9 2.10 Å; hydrogen bond O9-H···N12 1.92 Å | 0.000
3: C4-C5-C6-O7 -16°; C5-C6-O7-H21 84°; C5-C6-C8-O9 -73°; C6-C8-O9-H23 -156°; C6-C8-C10-C11 -180°; hydrogen bond O7-H···O9 2.07 Å; hydrogen bond O9-H···N12 1.89 Å | 0.038
4: C4-C5-C6-O7 158°; C5-C6-O7-H21 -57°; C5-C6-C8-O9 69°; C6-C8-O9-H23 -164°; C6-C8-C10-C11 -173°; hydrogen bond O9-H···N12 1.93 Å | 0.059
5: C4-C5-C6-O7 132°; C5-C6-O7-H21 -58°; C5-C6-C8-O9 -177°; C6-C8-O9-H23 49°; C6-C8-C10-C11 -174°; hydrogen bond O9-H···O7 2.18 Å | 0.115

NC[C@@H](Br)CCc1ccc(F)cc1

1: H14-N1-C2-C3 -60°; N1-C2-C3-Br4 61°; C2-C3-C5-C6 175°; C3-C5-C6-C7 -58°; C5-C6-C7-C8 102° | 0.000
2: H14-N1-C2-C3 -76°; N1-C2-C3-Br4 172°; C2-C3-C5-C6 172°; C3-C5-C6-C7 -58°; C5-C6-C7-C8 -70° | 0.041
3: H14-N1-C2-C3 -177°; N1-C2-C3-Br4 -71°; C2-C3-C5-C6 58°; C3-C5-C6-C7 176°; C5-C6-C7-C8 84° | 0.066
4: H14-N1-C2-C3 -173°; N1-C2-C3-Br4 -67°; C2-C3-C5-C6 173°; C3-C5-C6-C7 -177°; C5-C6-C7-C8 92° | 0.068
5: H14-N1-C2-C3 -66°; N1-C2-C3-Br4 65°; C2-C3-C5-C6 68°; C3-C5-C6-C7 61°; C5-C6-C7-C8 73° | 0.076

C=C(/C=C/B(O)O)c1ccncc1

1: C1-C2-C3-C4 171°; C3-C4-B5-O6 -1°; C4-B5-O6-H18 -180°; C4-B5-O7-H19 0°; C1-C2-C8-C9 -52° | 0.000
2: C1-C2-C3-C4 171°; C3-C4-B5-O6 -4°; C4-B5-O6-H18 -1°; C4-B5-O7-H19 180°; C1-C2-C8-C9 -50° | 0.036
3: C1-C2-C3-C4 36°; C3-C4-B5-O6 177°; C4-B5-O6-H18 0°; C4-B5-O7-H19 180°; C1-C2-C8-C9 -149° | 0.074

C=C(/C=C\B(O)O)c1ccncc1

1: C1-C2-C3-C4 56°; C3-C4-B5-O6 5°; C4-B5-O6-H18 -5°; C4-B5-O7-H19 -179°; C1-C2-C8-C9 29° | 0.000
2: C1-C2-C3-C4 163°; C3-C4-B5-O6 130°; C4-B5-O6-H18 177°; C4-B5-O7-H19 6°; C1-C2-C8-C9 -49° | 0.039
3: C1-C2-C3-C4 162°; C3-C4-B5-O6 131°; C4-B5-O6-H18 -5°; C4-B5-O7-H19 -180°; C1-C2-C8-C9 128° | 0.078

C=C/C=C(/CF)C(=O)CN

1: C1-C2-C3-C4 -180°; C3-C4-C5-F6 120°; C3-C4-C7-O8 -22°; C4-C7-C9-N10 180°; C7-C9-N10-H19 47° | 0.000
2: C1-C2-C3-C4 -179°; C3-C4-C5-F6 -122°; C3-C4-C7-O8 -115°; C4-C7-C9-N10 -178°; C7-C9-N10-H19 -55° | 0.059
3: C1-C2-C3-C4 179°; C3-C4-C5-F6 104°; C3-C4-C7-O8 28°; C4-C7-C9-N10 72°; C7-C9-N10-H19 54° | 0.078
4: C1-C2-C3-C4 179°; C3-C4-C5-F6 4°; C3-C4-C7-O8 134°; C4-C7-C9-N10 139°; C7-C9-N10-H19 164° | 0.108

COC(=O)N1C[C@@H](SC)CC1=O

1: C1-O2-C3-O4 -1°; O2-C3-N5-C6 179°; C6-C7-S8-C9 -66° | 0.000
2: C1-O2-C3-O4 1°; O2-C3-N5-C6 -178°; C6-C7-S8-C9 -69° | 0.004
3: C1-O2-C3-O4 -1°; O2-C3-N5-C6 179°; C6-C7-S8-C9 -175° | 0.011
4: C1-O2-C3-O4 1°; O2-C3-N5-C6 -179°; C6-C7-S8-C9 58° | 0.016
5: C1-O2-C3-O4 1°; O2-C3-N5-C6 -178°; C6-C7-S8-C9 -178° | 0.017